# Computed electron affinities of radicals (gas phase, 298.15 K, ±0.5 kcal/mol)

radical: anion, electron affinity (kcal/mol)
C=C[CH]C(=O)OCSC: C=C[CH-]C(=O)OCSC, 46.1
[O]C(=O)CC(F)C(F)F: O=C([O-])CC(F)C(F)F, 93.0
O=C(O)[CH]C(F)C(F)F: O=C(O)[CH-]C(F)C(F)F, 61.8
COC([O])C[SiH3]: COC([O-])C[SiH3], 59.7
CC(C)(Br)C[NH]: CC(C)(Br)C[NH-], 29.8